Bond dissociation enthalpies of CC(O)CCF (computed, gas phase, 298.15 K, from a machine-learned potential, ±1.8 kJ/mol)

| bond | radicals formed | bond dissociation enthalpy (kJ/mol) |
| --- | --- | --- |
| C-F | [CH2]CC(C)O + [F] | 473 |
| O-H | CC([O])CCF + [H] | 444 |
| C-H | [CH2]C(O)CCF + [H] | 428 |
| C-H | CC(O)[CH]CF + [H] | 425 |
| C-H | CC(O)C[CH]F + [H] | 418 |
| C-O | C[CH]CCF + [OH] | 403 |
| C-H | C[C](O)CCF + [H] | 390 |
| C-C | [CH2]C(C)O + [CH2]F | 390 |
| C-C | C[CH]O + [CH2]CF | 368 |
| C-C | [CH3] + O[CH]CCF | 361 |